Proton affinities (computed, isolated molecules, 298.15 K, ±0.5 kcal/mol)

**CC(=O)CC(C)(C)C=O**

| ion formed | atom | proton affinity (kcal/mol) |
| --- | --- | --- |
| CC(=[OH+])CC(C)(C)C=O | O | 211.1 |

**Nc1c(O)nnc(C(O)Br)c1C[N+](=O)[O-]**

| ion formed | atom | proton affinity (kcal/mol) |
| --- | --- | --- |
| Nc1c(O)n[nH+]c(C(O)Br)c1C[N+](=O)[O-] | N | 224.1 |
| Nc1c(O)[nH+]nc(C(O)Br)c1C[N+](=O)[O-] | N | 208.8 |
| [NH3+]c1c(O)nnc(C(O)Br)c1C[N+](=O)[O-] | N | 195.0 |

**CS(=O)(=O)C(CF)CCC(F)(F)F**

| ion formed | atom | proton affinity (kcal/mol) |
| --- | --- | --- |
| CS(=O)(=[OH+])C(CF)CCC(F)(F)F | O | 193.4 |

**CC(=O)Cc1ccc(CO)[nH]1**

| ion formed | atom | proton affinity (kcal/mol) |
| --- | --- | --- |
| CC(=[OH+])Cc1ccc(CO)[nH]1 | O | 207.0 |

**CSCC(=O)OOC(C)=O**

| ion formed | atom | proton affinity (kcal/mol) |
| --- | --- | --- |
| C[SH+]CC(=O)OOC(C)=O | S | 199.0 |
| CSCC(=O)OOC(C)=[OH+] | O | 197.8 |
| CSCC(=[OH+])OOC(C)=O | O | 196.2 |

**SCc1cccs1**

| ion formed | atom | proton affinity (kcal/mol) |
| --- | --- | --- |
| [SH2+]Cc1cccs1 | S | 191.2 |

**COC(=O)CC=CC(=O)CCN**

| ion formed | atom | proton affinity (kcal/mol) |
| --- | --- | --- |
| COC(=O)CC=CC(=O)CC[NH3+] | N | 232.4 |
| COC(=O)CC=CC(=[OH+])CCN | O | 207.9 |

**C=Cc1cnccc1C(C)(C)CNCC1CCCC(C(C)C)C1**

| ion formed | atom | proton affinity (kcal/mol) |
| --- | --- | --- |
| C=Cc1cnccc1C(C)(C)C[NH2+]CC1CCCC(C(C)C)C1 | N | 236.6 |
| C=Cc1c[nH+]ccc1C(C)(C)CNCC1CCCC(C(C)C)C1 | N | 235.1 |

**NNC1CCCCC1N**

| ion formed | atom | proton affinity (kcal/mol) |
| --- | --- | --- |
| NNC1CCCCC1[NH3+] | N | 235.7 |
| NC1CCCCC1N[NH3+] | N | 232.4 |
| N[NH2+]C1CCCCC1N | N | 231.3 |

**CN(C)C1CCN(C#N)CC1**

| ion formed | atom | proton affinity (kcal/mol) |
| --- | --- | --- |
| C[NH+](C)C1CCN(C#N)CC1 | N | 223.5 |
| CN(C)C1CCN(C#[NH+])CC1 | N | 209.7 |
| CN(C)C1CC[NH+](C#N)CC1 | N | 199.7 |